Calculated geometry (gas phase, Å, at the energy minimum)

46
C16H24N2O3S
H 2.9073 -0.0619 1.6402
C 0.6636 1.3873 1.1906
O -1.6781 0.1607 3.6064
C -0.1275 -2.4215 0.6858
C -2.1981 2.6979 -0.9799
H -0.9924 -0.6094 1.3269
C 0.9567 1.0226 -1.6607
H -1.8763 2.5521 -2.0097
H 0.6168 2.1850 3.1826
H 0.0057 0.5653 -1.9388
H -1.9926 1.7898 0.7857
C 0.5947 -2.4900 -2.9306
H -0.1722 3.3011 0.6903
H 2.6887 0.5803 -0.4841
H 0.3150 -2.6724 1.6512
C 0.2617 1.2801 2.6886
H -1.1357 -2.8437 0.7124
H 1.6433 1.8772 1.2463
C -1.2158 1.2752 3.0254
H -2.0807 3.7610 -0.7302
H 2.0954 -1.6304 1.6925
O -1.9215 2.2366 2.8311
H -2.1394 -3.5149 -1.5720
H -3.2562 2.4505 -0.9298
H 1.6876 -2.8062 -0.4497
C -0.2885 -0.9067 0.5502
C -0.1270 2.2985 0.2349
C 0.6475 -3.1329 -0.4275
C 0.7045 2.3960 -1.0492
S 1.1934 -0.1480 3.3370
C 0.9795 -0.0311 0.6624
H 0.6706 -4.2014 -0.2017
H -0.7875 -0.6711 -0.3880
H 1.6598 2.8678 -0.8029
N -1.5309 -2.8816 -3.4274
H 1.9010 -0.8471 -1.1264
C 1.7106 0.1277 -0.6805
H -2.6091 0.3340 3.8000
H 0.2119 3.0528 -1.7646
O -0.3072 -2.4512 -3.9260
C 0.0362 -2.9311 -1.7775
C -1.3157 -3.1583 -2.1689
N -1.4691 1.8141 -0.0765
C 1.9394 -0.5546 1.7307
H 1.5402 1.1270 -2.5771
H 1.5903 -2.1752 -3.1914
SMILES: CN[C@@H]1CCC[C@@]2(CCCc3cnoc3)CS[C@H](C(=O)O)[C@H]12

25
C12H10N2O
C 0.5233 -0.2688 -0.5865
O -2.2633 1.1997 -2.3548
C 4.3742 1.1476 0.3973
C 2.5755 -0.4889 0.6700
H 2.6757 2.2523 -1.3322
C -2.5016 1.0373 -1.1756
N 5.4313 1.5354 0.6685
C -2.5816 -1.2090 1.5183
H -3.2603 -3.2520 2.2264
H -2.8635 0.8608 1.2872
C -0.8636 -0.7477 -0.9280
H 3.1857 -1.0162 1.3884
C 1.3066 -0.9493 0.3415
N -1.8873 0.1259 -0.3785
H 0.4086 1.4164 -1.9080
H -1.2020 0.3659 1.5825
C 1.0206 0.8908 -1.1866
H -1.0107 -0.7555 -2.0056
C 3.0642 0.6673 0.0642
H -3.2586 1.6244 -0.6358
C -2.9362 -2.2969 1.8937
H -1.0258 -1.7528 -0.5387
C 2.2840 1.3597 -0.8669
H 0.9240 -1.8474 0.8089
C -2.1194 0.1009 1.0502
SMILES: C#CCN(C=O)Cc1ccc(C#N)cc1

32
C10H19NO2
O 0.8151 -1.0682 0.4693
H 0.7262 -4.2608 -0.1361
H -0.9361 2.0847 3.1885
H 1.6562 -3.3885 1.0902
C -0.0632 0.5196 1.9854
H 2.4740 -4.4573 -0.0688
C 1.6646 -3.7417 0.0566
C 0.8019 -1.6715 -0.8394
H -2.1160 3.2180 1.2965
C 0.3836 0.2848 0.5560
H -1.5368 -0.1278 -0.2508
H 0.1185 1.3357 -2.2900
H -0.4816 2.6968 -0.4728
H 0.2047 2.6573 1.9887
H -2.5720 1.5189 1.3907
H -0.1617 -2.1799 -0.9636
H 1.0482 -1.1030 -2.8771
H 0.7713 0.3238 2.6591
H -1.0099 0.0227 -2.5147
C 0.9692 -0.6137 -1.9084
H 1.9170 -0.1005 -1.7255
H -2.7135 3.0098 -1.0622
C -1.2799 1.9758 -0.2437
C -1.7399 2.1975 1.1869
C -0.7232 0.5781 -0.4497
N 1.8176 -2.6716 -0.9228
H 2.7200 -2.2269 -0.8065
H -0.8459 -0.2071 2.2166
H 1.2324 0.9516 0.3396
C -0.1995 0.3759 -1.8790
O -2.3432 2.1326 -1.1765
C -0.5982 1.9351 2.1633
SMILES: CN[C@@H]1CC[C@@H]2[C@@H](O)CCC[C@H]2O1